Distorted molecules, computed positions (Å), displacements from the relaxed shape (Å), forces (eV/Å, ±0.009) and work on the way back, half of force times distance (eV). Atoms in the order of the SMILES, hydrogens last

# CC#CC/C(O)=C/S(C)(=O)=O

21
positions, displacements, forces, work
C -0.354 0.796 -3.911 0.018 -0.001 -0.013 -1.307 0.415 0.427 0.015
C 0.412 0.309 -2.783 -0.001 0.012 -0.011 1.282 -0.870 1.744 0.015
C 1.092 -0.099 -1.848 0.028 0.015 -0.002 -1.568 0.562 -1.632 0.016
C 1.832 -0.613 -0.720 -0.018 -0.007 0.001 1.379 0.056 0.643 0.012
C 1.224 -0.420 0.664 -0.008 -0.038 0.032 -0.964 1.076 -2.212 0.052
O 1.980 -0.890 1.584 -0.027 -0.009 -0.010 1.032 -0.838 2.704 0.024
C 0.057 0.234 0.822 0.003 -0.015 0.017 -0.473 0.424 -0.507 0.008
S -0.635 0.534 2.361 0.012 0.007 0.004 -0.697 0.902 -0.165 0.001
C -2.026 -0.522 2.421 0.021 0.024 0.002 -0.213 -1.080 0.259 0.015
O -1.133 1.888 2.423 0.002 0.019 -0.016 0.437 -0.763 0.066 0.007
O 0.277 0.045 3.373 -0.014 -0.005 0.019 0.400 0.023 0.143 0.001
H -0.886 -0.007 -4.432 0.019 0.009 -0.045 0.031 0.143 0.264 0.005
H 0.287 1.260 -4.619 0.013 -0.014 0.014 0.600 0.452 -0.646 0.004
H -1.088 1.573 -3.573 0.013 0.042 -0.013 0.536 -0.760 -0.325 0.010
H 2.844 -0.124 -0.705 0.010 0.008 0.001 -0.804 -0.347 0.162 0.005
H 2.063 -1.684 -0.812 0.032 -0.007 0.006 -0.213 0.197 -0.127 0.004
H 1.585 -0.688 2.492 -0.009 -0.023 0.037 0.288 -0.136 -1.084 0.020
H -0.465 0.667 -0.043 0.016 0.020 -0.001 0.320 -0.317 0.546 0.001
H -2.540 -0.370 3.371 -0.014 -0.008 -0.007 0.164 0.096 -0.027 0.001
H -2.701 -0.300 1.612 0.018 -0.010 0.007 -0.126 0.184 -0.286 0.003
H -1.690 -1.572 2.347 0.019 0.003 0.001 -0.104 0.582 0.053 0.000

Sum of the work: 0.222 eV. Energy above the relaxed shape: 0.219 eV

# CC(=O)C[C@@](O)(C#N)c1ccc(C(F)(F)F)cc1

28
positions, displacements, forces, work
C -3.262 -2.068 2.130 0.026 0.035 0.033 3.909 -1.776 -1.019 -0.003
C -3.087 -0.852 1.293 -0.107 0.010 -0.023 0.072 1.624 0.482 0.001
O -4.064 -0.054 1.244 -0.273 -0.087 0.063 3.772 -1.582 -0.933 0.475
C -1.501 -0.777 0.592 0.099 -0.001 -0.096 -2.684 4.643 8.209 0.529
C -1.015 0.621 0.388 0.117 -0.047 -0.048 -7.430 3.001 2.306 0.561
O -2.030 1.437 -0.421 -0.005 0.087 -0.018 1.728 -1.713 1.086 0.089
C -1.226 1.314 1.857 -0.193 -0.036 0.102 4.123 2.743 6.727 0.104
N -0.971 1.790 3.044 -0.013 -0.037 0.239 -2.271 -3.620 -8.951 0.988
C 0.184 0.579 -0.304 -0.053 -0.066 -0.081 3.512 -0.981 9.946 0.464
C 0.331 0.787 -1.527 -0.010 -0.060 0.070 -4.178 2.650 -6.305 0.279
C 1.500 0.728 -2.052 -0.082 -0.041 0.163 4.827 0.980 -9.242 0.971
C 2.686 0.474 -1.450 -0.031 -0.012 0.012 -0.172 -0.631 0.737 -0.011
C 3.944 0.359 -2.150 -0.095 -0.011 0.009 1.120 2.444 -4.132 0.085
F 4.171 -0.738 -2.800 0.045 0.033 0.059 -2.015 -2.504 -2.326 0.155
F 5.033 0.439 -1.544 -0.032 0.053 -0.238 3.469 1.231 5.219 0.644
F 4.133 1.436 -3.068 -0.095 0.067 -0.037 -1.595 -0.990 0.188 -0.039
C 2.631 0.236 -0.128 0.013 -0.051 -0.037 -2.309 -0.105 4.703 0.099
C 1.288 0.311 0.549 -0.089 -0.061 0.022 3.392 -0.074 -3.010 0.182
H -2.421 -2.184 2.982 0.275 -0.089 -0.031 -2.567 0.466 -1.583 0.349
H -3.119 -2.976 1.463 -0.120 0.015 -0.069 0.473 0.886 0.537 0.040
H -4.282 -2.091 2.207 0.062 0.046 -0.137 -2.451 -0.192 2.073 0.222
H -0.776 -1.252 1.198 0.099 0.056 -0.105 0.247 -1.011 0.677 0.052
H -1.665 -1.152 -0.230 -0.023 0.131 0.050 -1.132 -4.284 -8.486 0.480
H -2.826 1.256 0.088 0.078 0.034 0.099 -0.667 0.200 -0.163 0.031
H -0.485 1.242 -2.088 0.059 0.164 0.081 0.039 -0.674 -0.049 0.056
H 1.617 0.965 -3.301 -0.051 0.030 -0.022 -0.471 -0.607 3.687 0.038
H 3.525 0.082 0.501 0.021 -0.001 0.009 -0.597 0.026 -0.512 0.009
H 1.230 0.271 1.621 -0.076 0.026 0.022 -0.147 -0.150 0.135 -0.005

Sum of the work: 6.845 eV. Energy above the relaxed shape: 6.963 eV

# COc1ccc(CC(=O)OC(=O)CCCO)cc1

34
positions, displacements, forces, work
C 1.890 -2.072 3.265 0.056 -0.052 0.023 -2.369 -2.019 -4.616 0.067
O 0.457 -1.669 3.026 -0.028 -0.043 -0.044 2.275 0.106 3.018 0.101
C -0.099 -1.560 1.830 -0.108 0.045 0.032 3.465 -1.459 -0.798 0.233
C -1.399 -1.171 1.823 -0.099 -0.023 0.177 7.403 -4.121 -16.400 1.770
C -1.897 -1.042 0.430 -0.033 0.028 0.046 2.967 -1.034 -1.166 0.090
C -1.238 -1.326 -0.948 -0.093 0.127 -0.198 5.268 -1.892 19.383 2.284
C -1.759 -1.319 -2.086 -0.015 0.028 0.045 -3.506 -2.115 -12.303 0.280
C -0.922 -0.426 -2.994 0.062 -0.071 -0.028 -8.225 3.299 14.336 0.573
O -0.451 -0.632 -3.918 -0.025 -0.081 0.079 7.681 -2.669 -14.493 0.560
O -0.957 0.919 -2.303 0.079 -0.004 0.083 -4.150 -3.407 -1.942 0.238
C 0.161 1.397 -1.956 0.012 -0.118 0.095 -10.829 10.049 2.254 0.551
O 1.143 0.983 -2.152 -0.066 0.027 -0.019 13.764 -5.936 -1.769 0.518
C -0.210 2.858 -1.440 -0.140 -0.016 0.019 10.922 -3.556 4.700 0.691
C -0.257 2.737 0.230 0.057 -0.023 0.177 -7.344 2.316 -7.245 0.877
C 0.699 1.873 0.703 -0.021 -0.016 -0.052 3.944 2.185 2.077 0.113
O 2.031 2.280 0.385 -0.020 0.005 -0.071 0.468 0.452 0.633 0.026
C -0.030 -1.941 -0.561 -0.186 -0.030 0.023 3.880 1.044 -2.674 0.407
C 0.688 -1.930 0.657 -0.053 0.061 -0.021 -2.323 -0.283 1.057 -0.042
H 2.586 -1.410 2.758 0.079 -0.048 0.067 -0.185 -0.170 -0.868 0.032
H 1.928 -3.201 2.897 -0.059 -0.149 -0.025 0.455 2.448 0.952 0.208
H 2.159 -1.926 4.231 0.124 0.011 -0.074 -0.268 -0.063 3.181 0.135
H -1.923 -0.874 2.438 -0.071 -0.021 -0.089 -8.763 4.745 11.287 0.241
H -2.858 -0.770 0.304 0.020 -0.064 0.027 -3.372 1.215 -0.009 0.073
H -2.714 -0.904 -2.028 0.063 0.099 0.032 -1.911 0.523 -0.536 0.043
H -1.761 -2.396 -2.628 -0.033 -0.099 0.031 -0.303 2.326 1.055 0.094
H 0.899 3.405 -1.652 0.066 -0.047 -0.014 -3.050 -0.954 0.466 0.081
H -0.885 3.315 -1.928 0.028 -0.045 0.016 -5.246 2.979 -3.100 0.165
H -1.392 2.358 0.219 -0.087 0.017 -0.021 2.370 0.475 1.168 0.111
H -0.277 3.784 0.421 0.018 0.017 -0.050 0.400 0.468 1.369 0.027
H 0.628 0.920 0.500 0.067 0.081 0.003 -1.013 -4.985 -1.559 0.238
H 0.540 1.936 1.733 -0.060 -0.044 -0.101 0.778 -0.153 2.180 0.130
H 2.326 1.943 -0.468 0.061 0.047 -0.066 -0.583 -0.164 0.103 0.025
H 0.687 -2.113 -1.433 -0.052 0.085 0.017 -0.958 -0.510 0.848 -0.010
H 1.715 -2.390 0.811 -0.042 -0.048 0.044 -1.640 0.861 -0.589 -0.001

Sum of the work: 10.929 eV. Energy above the relaxed shape: 10.254 eV

# COC[C@@H]1C[C@@H]1OC

20
positions, displacements, forces, work
C 0.855 -0.156 2.756 0.062 -0.167 0.068 -4.149 6.343 1.947 0.592
O 0.346 -0.453 1.563 0.060 0.162 0.030 -2.842 -4.080 -0.528 0.424
C 1.113 -0.212 0.530 0.069 0.054 0.140 -7.749 -2.830 -5.238 0.710
C 0.327 -1.061 -0.873 -0.135 -0.116 -0.066 5.480 5.350 3.109 0.783
C 0.829 -0.383 -2.300 0.045 -0.007 -0.129 -10.896 14.728 23.710 1.826
C -0.548 -0.262 -1.623 0.045 -0.014 0.003 -2.756 1.639 -3.375 0.079
O -1.016 1.215 -1.331 -0.022 0.180 -0.055 0.878 -4.627 0.905 0.451
C -2.039 0.982 -0.363 0.002 -0.024 -0.044 -2.735 2.868 0.581 0.050
H 1.877 -0.107 2.855 0.042 0.163 -0.014 2.420 -1.557 0.852 0.082
H 0.034 -0.306 3.576 -0.151 0.008 0.047 2.371 -0.494 -1.223 0.210
H 0.726 1.014 2.555 -0.010 -0.087 -0.049 0.516 -0.784 1.990 0.017
H 2.034 -0.323 0.607 -0.053 0.254 0.073 8.399 -2.467 1.004 0.499
H 1.050 0.671 0.102 0.019 -0.149 -0.143 -0.979 5.137 -1.299 0.299
H 0.559 -2.029 -0.677 0.179 -0.009 0.050 -0.696 -2.913 -0.203 0.054
H 1.187 0.476 -2.280 -0.174 -0.061 -0.094 4.008 7.048 0.337 0.579
H 0.968 -0.928 -2.807 0.005 0.125 0.184 5.463 -22.291 -21.817 3.387
H -1.402 -0.776 -2.108 -0.022 0.086 -0.058 0.418 0.498 0.312 -0.008
H -1.786 0.463 0.571 -0.065 -0.036 -0.021 0.686 -0.003 -0.513 0.017
H -2.983 0.389 -0.790 -0.064 -0.105 -0.065 1.869 1.507 0.555 0.157
H -2.337 2.131 0.009 -0.037 0.092 0.113 0.293 -3.076 -1.105 0.209

Sum of the work: 10.418 eV. Energy above the relaxed shape: 9.721 eV